# Bond lengths and angles (computed, isolated molecules, atoms numbered as in the SMILES, hydrogens last)

## C=CCOC(=O)Cc1ccc(C(F)(F)F)cc1

bond,length (Å)
C1=C2,1.330
C2-C3,1.495
C3-O4,1.432
O4-C5,1.346
C5=O6,1.202
C5-C7,1.511
C7-C8,1.509
C8:C9,1.395
C9:C10,1.387
C10:C11,1.392
C11-C12,1.499
C12-F13,1.341
C12-F14,1.336
C12-F15,1.338
C11:C16,1.389
C16:C17,1.390
C17:C8,1.392

angle,value (degrees)
C1-C2-C3,125.5
C2-C3-O4,112.3
C3-O4-C5,115.8
O4-C5-O6,124.6
O4-C5-C7,110.4
O6-C5-C7,124.9
C5-C7-C8,109.0
C7-C8-C9,120.0
C7-C8-C17,120.8
C9-C8-C17,119.2
C8-C9-C10,120.5
C9-C10-C11,119.7
C10-C11-C12,119.2
C10-C11-C16,120.4

## C=CCOC(=O)Cc1ccc(C)cc1

bond,length (Å)
C1=C2,1.330
C2-C3,1.495
C3-O4,1.430
O4-C5,1.347
C5=O6,1.203
C5-C7,1.509
C7-C8,1.510
C8:C9,1.395
C9:C10,1.388
C10:C11,1.396
C11-C12,1.503
C11:C13,1.393
C13:C14,1.391
C14:C8,1.391

angle,value (degrees)
C1-C2-C3,125.4
C2-C3-O4,112.3
C3-O4-C5,115.8
O4-C5-O6,124.3
O4-C5-C7,110.5
O6-C5-C7,125.1
C5-C7-C8,109.0
C7-C8-C9,120.2
C7-C8-C14,121.1
C9-C8-C14,118.7
C8-C9-C10,120.5
C9-C10-C11,121.1
C10-C11-C12,120.8
C10-C11-C13,118.1

## C=CCOC(=O)Cc1ccccc1

bond,length (Å)
C1=C2,1.330
C2-C3,1.495
C3-O4,1.430
O4-C5,1.347
C5=O6,1.203
C5-C7,1.509
C7-C8,1.510
C8:C9,1.395
C9:C10,1.389
C10:C11,1.391
C11:C12,1.390
C12:C13,1.391
C13:C8,1.392

angle,value (degrees)
C1-C2-C3,125.3
C2-C3-O4,112.2
C3-O4-C5,115.7
O4-C5-O6,124.4
O4-C5-C7,110.6
O6-C5-C7,125.0
C5-C7-C8,109.1
C7-C8-C9,119.9
C7-C8-C13,120.9
C9-C8-C13,119.2
C8-C9-C10,120.4
C9-C10-C11,120.1
C10-C11-C12,119.7
C11-C12-C13,120.1

## C=CCOC(=O)Cc1cccs1

bond,length (Å)
C1=C2,1.330
C2-C3,1.495
C3-O4,1.431
O4-C5,1.345
C5=O6,1.202
C5-C7,1.512
C7-C8,1.501
C8:C9,1.368
C9:C10,1.421
C10:C11,1.366
C11:S12,1.711
S12:C8,1.717

angle,value (degrees)
C1-C2-C3,125.3
C2-C3-O4,112.2
C3-O4-C5,115.8
O4-C5-O6,124.6
O4-C5-C7,110.5
O6-C5-C7,124.8
C5-C7-C8,109.6
C7-C8-C9,127.4
C7-C8-S12,121.5
C9-C8-S12,111.0
C8-C9-C10,112.8
C9-C10-C11,112.4
C10-C11-S12,111.5
C11-S12-C8,92.3